Computed geometry (gas phase, Å, at the energy minimum)

O=CCNS(=O)(=O)c1ccccc1, C8H9NO3S:

Rotational constants (GHz): 0.970, 0.676, 0.537

22
O=CCNS(=O)(=O)c1ccccc1
C -0.5460 -0.6796 0.4632
O 0.0902 -0.7132 2.9776
H 0.3495 -2.1125 -0.8503
C -1.5833 0.2239 0.6803
H -3.1790 -0.1350 -2.2846
C -2.5311 0.4154 -0.3145
C 1.7420 1.6825 -0.5782
C -2.4386 -0.2886 -1.5127
C -0.4495 -1.3963 -0.7246
H 2.1601 1.8090 -1.5902
H -3.3415 1.1119 -0.1565
S 0.6974 -0.8740 1.6997
H 2.3656 -0.3488 -0.3015
H 3.4164 0.8519 0.4065
C -1.4045 -1.1949 -1.7163
N 1.7008 0.4143 1.5301
O 1.4594 -2.0283 1.3523
H 1.2458 1.2605 1.8540
H -1.3433 -1.7506 -2.6409
C 2.3651 0.5894 0.2551
O 0.8695 2.4059 -0.1668
H -1.6448 0.7572 1.6181

O=Cc1cccc(S(=O)(=O)NCBr)c1, C8H8BrNO3S:

Rotational constants (GHz): 0.585, 0.354, 0.271

22
O=Cc1cccc(S(=O)(=O)NCBr)c1
C -0.0357 -1.1752 3.2725
H -0.9458 -1.7949 3.1907
O 0.4637 -0.9416 4.3476
C 0.3452 -0.5077 -0.3996
C -0.1616 -0.9842 0.8055
H -1.0509 -1.6020 0.8173
C 1.6614 0.1035 1.9589
C 1.5072 0.2519 -0.4396
H -0.7357 1.6999 -2.9454
O 0.3424 -0.5304 -2.9757
N -1.7698 0.2156 -1.9727
H 1.8867 0.5927 -1.3917
H 3.0711 1.1444 0.7249
H -2.4715 2.0276 -2.6579
C 0.4992 -0.6716 1.9866
S -0.5227 -0.8533 -1.8914
C 2.1664 0.5552 0.7501
Br -1.1365 2.7081 -0.6851
O -1.1491 -2.1232 -1.7464
H 2.1532 0.3293 2.8947
H -2.5503 -0.0299 -1.3819
C -1.5670 1.5860 -2.2612